Electron affinities of radicals, calculated (isolated molecules, 298.15 K, from a machine-learned potential, ±0.02 eV):

| radical | anion | electron affinity (eV) |
| --- | --- | --- |
| C[C](CS(C)(=O)=O)C(N)=O | C[C-](CS(C)(=O)=O)C(N)=O | 2.125 |
| CC([CH]S(C)(=O)=O)C(N)=O | CC([CH-]S(C)(=O)=O)C(N)=O | 2.433 |
| [CH2]S(=O)(=O)CC(C)C(N)=O | [CH2-]S(=O)(=O)CC(C)C(N)=O | 2.682 |
| CC(CS(C)(=O)=O)C([NH])=O | CC(CS(C)(=O)=O)C([NH-])=O | 3.540 |